Computed conformers of C#CCCCCC(=O)OC (isolated molecules, atoms numbered as in the SMILES, hydrogens last, from a machine-learned potential, ±0.4 kJ/mol)

conformer	shape	relative energy (kJ/mol)
1	C2-C3-C4-C5 -63°; C3-C4-C5-C6 -180°; C4-C5-C6-C7 69°; C5-C6-C7-O8 13°; C6-C7-O9-C10 -178°	0.0
2	C2-C3-C4-C5 55°; C3-C4-C5-C6 55°; C4-C5-C6-C7 55°; C5-C6-C7-O8 -100°; C6-C7-O9-C10 -177°	1.3
3	C2-C3-C4-C5 -56°; C3-C4-C5-C6 -58°; C4-C5-C6-C7 -64°; C5-C6-C7-O8 -18°; C6-C7-O9-C10 178°	1.6
4	C2-C3-C4-C5 -65°; C3-C4-C5-C6 179°; C4-C5-C6-C7 177°; C5-C6-C7-O8 -4°; C6-C7-O9-C10 179°	2.7
5	C2-C3-C4-C5 -63°; C3-C4-C5-C6 -178°; C4-C5-C6-C7 -70°; C5-C6-C7-O8 -17°; C6-C7-O9-C10 177°	3.1